## Conformers of CC(C)(C)N(N)c1ccnc(N)c1C(=O)OC(N)=O (computed, gas phase, atoms numbered as in the SMILES, hydrogens last, ±0.004 eV)

conformer: shape, ΔE (eV)
- 1: C1-C2-N5-N6 82°; C2-N5-N6-H29 62°; C2-N5-C7-C8 23°; N10-C11-N12-H33 12°; C11-C13-C14-O15 35°; hydrogen bond N12-H···O15 2.03 Å; hydrogen bond N18-H···O15 1.94 Å, 0.000
- 2: C1-C2-N5-N6 -166°; C2-N5-N6-H29 83°; C2-N5-C7-C8 -64°; N10-C11-N12-H33 -151°; C11-C13-C14-O15 -43°; hydrogen bond N12-H···O15 2.07 Å; hydrogen bond N18-H···O15 1.95 Å, 0.068
- 3: C1-C2-N5-N6 -64°; C2-N5-N6-H29 143°; C2-N5-C7-C8 69°; N10-C11-N12-H33 -13°; C11-C13-C14-O15 -45°; hydrogen bond N12-H···O15 2.18 Å; hydrogen bond N18-H···O15 1.91 Å, 0.093
- 4: C1-C2-N5-N6 -58°; C2-N5-N6-H29 93°; C2-N5-C7-C8 -81°; N10-C11-N12-H33 158°; C11-C13-C14-O15 37°; hydrogen bond N12-H···O15 2.07 Å, 0.134